# Geometry, computed (isolated molecules, Å, at the energy minimum)

23
C6H13N3O
H -0.6879 -3.2475 0.6762
O 1.8853 2.9949 0.7545
H 0.8160 -0.5430 -2.5136
H -0.9787 -2.4862 -1.6156
N 0.5906 1.2093 0.2445
N 0.5111 2.1389 2.3645
H 0.0486 -0.3280 1.5909
H -2.2770 -3.2010 0.3576
H -0.6190 0.4023 -2.1004
H 1.1030 2.0284 -1.6223
C 1.0439 2.1742 1.0846
C -1.1823 -1.8593 -0.7394
C -0.0134 -0.9245 -0.5156
H -2.0682 -1.2630 -0.9686
H 0.6897 2.9897 2.8687
C 0.3077 -0.0209 -1.7058
H 2.2126 0.7939 -1.0346
C 1.1598 1.0814 -1.0912
C -0.2411 0.0730 0.6213
H -1.3008 0.3488 0.6706
H 0.8774 -1.5162 -0.2793
H -0.4196 1.7759 2.4751
N -1.4577 -2.6212 0.4777
SMILES: NC[C@H]1CCN(C(N)=O)C1

12
C4H6ClN
C 0.4043 -0.5082 -1.4992
H -0.2521 1.9083 1.7089
H 2.0317 -1.2631 -0.5457
Cl -1.0917 -1.1310 -2.1667
H 1.1732 0.8708 -0.0022
C -0.6932 0.0731 0.7696
C 0.4712 0.0549 -0.1308
C -0.9241 1.0640 1.6293
H 1.0147 -0.0719 -2.2754
N 1.0230 -1.2820 -0.4564
H -1.3659 -0.7705 0.6966
H -1.7911 1.0556 2.2722
SMILES: C=C[C@H]1N[C@H]1Cl

27
C12H12FNO
H -0.1894 2.4724 -0.6774
C 1.5290 -0.8668 0.5963
C -0.7580 1.6987 3.0689
H -1.4437 -0.4496 -0.9492
C -1.0691 2.9383 2.5394
C -0.7105 -1.0465 -0.4029
H -1.1229 4.2245 0.8372
F -1.5693 3.8816 3.3528
H 1.1866 -0.1552 -1.8619
C -0.8761 3.2400 1.2051
C 1.4377 -2.2927 -2.9836
C -0.0423 1.0003 0.8683
H -0.9122 1.5086 4.1202
H -1.2061 -2.9251 -1.2744
H 2.1549 -2.7546 -2.3172
C -0.3586 2.2584 0.3662
H -1.1727 -1.3524 0.5363
C 0.4505 -0.0893 -0.0686
H -0.4953 -1.5462 -3.2664
C -0.2401 0.7291 2.2206
N 2.3474 -1.5200 1.0877
O 0.9667 0.5347 -1.2240
C -0.3169 -2.2959 -1.1955
H 0.4283 -2.8647 -0.6365
C 0.1983 -2.0135 -2.5744
H 1.7596 -2.0743 -3.9915
H 0.0241 -0.2397 2.6245
SMILES: C=CCC[C@](O)(C#N)c1ccc(F)cc1